Conformers (calculated, isolated molecules, atoms numbered as in the SMILES, hydrogens last, ±0.4 kJ/mol)

C=C/C=C/c1cccs1:

conformer,shape,relative energy (kJ/mol)
1,C1-C2-C3-C4 -180°; C3-C4-C5-C6 180°,0.00
2,C1-C2-C3-C4 -180°; C3-C4-C5-C6 -1°,4.58
3,C1-C2-C3-C4 -31°; C3-C4-C5-C6 174°,13.31
4,C1-C2-C3-C4 31°; C3-C4-C5-C6 9°,17.85

C=C/C=C\c1cccs1:

conformer,shape,relative energy (kJ/mol)
1,C1-C2-C3-C4 180°; C3-C4-C5-C6 -180°,0.00
2,C1-C2-C3-C4 -173°; C3-C4-C5-C6 35°,2.46
3,C1-C2-C3-C4 -43°; C3-C4-C5-C6 -30°,21.88

CCCOC(=O)[C@@H](O)C(=O)O:

conformer,shape,relative energy (kJ/mol)
1,C1-C2-C3-O4 63°; C2-C3-O4-C5 -169°; C3-O4-C5-O6 -5°; O4-C5-C7-O8 170°; C5-C7-O8-H20 5°; hydrogen bond O8-H···O6 1.99 Å; hydrogen bond O11-H···O8 1.90 Å,0.00
2,C1-C2-C3-O4 -63°; C2-C3-O4-C5 -178°; C3-O4-C5-O6 -3°; O4-C5-C7-O8 171°; C5-C7-O8-H20 4°; hydrogen bond O8-H···O6 1.98 Å; hydrogen bond O11-H···O8 1.90 Å,2.10
3,C1-C2-C3-O4 179°; C2-C3-O4-C5 -178°; C3-O4-C5-O6 -4°; O4-C5-C7-O8 169°; C5-C7-O8-H20 5°; hydrogen bond O8-H···O6 1.98 Å; hydrogen bond O11-H···O8 1.90 Å,2.95
4,C1-C2-C3-O4 177°; C2-C3-O4-C5 84°; C3-O4-C5-O6 -3°; O4-C5-C7-O8 169°; C5-C7-O8-H20 6°; hydrogen bond O8-H···O6 1.98 Å; hydrogen bond O11-H···O8 1.90 Å,3.70
5,C1-C2-C3-O4 -65°; C2-C3-O4-C5 105°; C3-O4-C5-O6 -4°; O4-C5-C7-O8 168°; C5-C7-O8-H20 6°; hydrogen bond O8-H···O6 1.98 Å; hydrogen bond O11-H···O8 1.90 Å,4.84

CC#CC[C@@H]([SiH3])CO:

conformer,shape,relative energy (kJ/mol)
1,C3-C4-C5-Si6 175°; C4-C5-C7-O8 74°; C5-C7-O8-H20 -51°,0.00
2,C3-C4-C5-Si6 173°; C4-C5-C7-O8 -71°; C5-C7-O8-H20 175°,0.90
3,C3-C4-C5-Si6 -70°; C4-C5-C7-O8 54°; C5-C7-O8-H20 -80°,0.96
4,C3-C4-C5-Si6 -55°; C4-C5-C7-O8 61°; C5-C7-O8-H20 68°,1.91
5,C3-C4-C5-Si6 58°; C4-C5-C7-O8 57°; C5-C7-O8-H20 68°,3.57

C#CC[C@@](O)(C#N)CCN:

conformer,shape,relative energy (kJ/mol)
1,C2-C3-C4-O5 68°; C3-C4-O5-H14 -161°; C3-C4-C8-C9 -176°; C4-C8-C9-N10 -62°; C8-C9-N10-H19 166°; hydrogen bond O5-H···N10 1.88 Å,0.00
2,C2-C3-C4-O5 -60°; C3-C4-O5-H14 -161°; C3-C4-C8-C9 -177°; C4-C8-C9-N10 -61°; C8-C9-N10-H19 -77°; hydrogen bond O5-H···N10 1.89 Å,5.48
3,C2-C3-C4-O5 177°; C3-C4-O5-H14 -83°; C3-C4-C8-C9 57°; C4-C8-C9-N10 60°; C8-C9-N10-H19 75°; hydrogen bond O5-H···N10 1.90 Å,6.95
4,C2-C3-C4-O5 178°; C3-C4-O5-H14 178°; C3-C4-C8-C9 153°; C4-C8-C9-N10 40°; C8-C9-N10-H19 60°; hydrogen bond O5-H···N10 2.02 Å,9.35
5,C2-C3-C4-O5 -55°; C3-C4-O5-H14 52°; C3-C4-C8-C9 178°; C4-C8-C9-N10 177°; C8-C9-N10-H19 170°,16.32

CN(C)CC(=O)c1nnn(C)n1:

conformer,shape,relative energy (kJ/mol)
1,C1-N2-C4-C5 158°; N2-C4-C5-O6 104°; C4-C5-C7-N8 -18°,0.00
2,C1-N2-C4-C5 65°; N2-C4-C5-O6 -1°; C4-C5-C7-N8 -3°,0.97
3,C1-N2-C4-C5 -166°; N2-C4-C5-O6 -3°; C4-C5-C7-N8 -2°,1.11
4,C1-N2-C4-C5 66°; N2-C4-C5-O6 1°; C4-C5-C7-N8 -175°,4.48
5,C1-N2-C4-C5 -65°; N2-C4-C5-O6 -80°; C4-C5-C7-N8 9°,4.72